Bond dissociation enthalpy by substituent (calculated, gas phase, 298.15 K, ±0.6 kcal/mol)

substituent: molecule; product; bond dissociation enthalpy (kcal/mol)
methoxy: CNS(=O)(=O)c1cccc(OC)c1; C[N]S(=O)(=O)c1cccc(OC)c1 + [H]; 102.9
nitro: CNS(=O)(=O)c1cccc([N+](=O)[O-])c1; C[N]S(=O)(=O)c1cccc([N+](=O)[O-])c1 + [H]; 100.5
cyclopropyl: CNS(=O)(=O)c1cccc(C2CC2)c1; C[N]S(=O)(=O)c1cccc(C2CC2)c1 + [H]; 102.0
hydroxymethyl: CNS(=O)(=O)c1cccc(CO)c1; C[N]S(=O)(=O)c1cccc(CO)c1 + [H]; 102.9
bromo: CNS(=O)(=O)c1cccc(Br)c1; C[N]S(=O)(=O)c1cccc(Br)c1 + [H]; 101.0
trifluoromethyl: CNS(=O)(=O)c1cccc(C(F)(F)F)c1; C[N]S(=O)(=O)c1cccc(C(F)(F)F)c1 + [H]; 101.0
ethynyl: C#Cc1cccc(S(=O)(=O)NC)c1; C#Cc1cccc(S(=O)(=O)[N]C)c1 + [H]; 101.0
chloro: CNS(=O)(=O)c1cccc(Cl)c1; C[N]S(=O)(=O)c1cccc(Cl)c1 + [H]; 103.4
mercapto: CNS(=O)(=O)c1cccc(S)c1; C[N]S(=O)(=O)c1cccc(S)c1 + [H]; 101.0
ethyl: CCc1cccc(S(=O)(=O)NC)c1; CCc1cccc(S(=O)(=O)[N]C)c1 + [H]; 100.8
cyano: CNS(=O)(=O)c1cccc(C#N)c1; C[N]S(=O)(=O)c1cccc(C#N)c1 + [H]; 100.5
aminomethyl: CNS(=O)(=O)c1cccc(CN)c1; C[N]S(=O)(=O)c1cccc(CN)c1 + [H]; 100.8
carboxy: CNS(=O)(=O)c1cccc(C(=O)O)c1; C[N]S(=O)(=O)c1cccc(C(=O)O)c1 + [H]; 100.9
acetoxy: CNS(=O)(=O)c1cccc(OC(C)=O)c1; C[N]S(=O)(=O)c1cccc(OC(C)=O)c1 + [H]; 102.0
tert-butyl: CNS(=O)(=O)c1cccc(C(C)(C)C)c1; C[N]S(=O)(=O)c1cccc(C(C)(C)C)c1 + [H]; 100.9
fluoro: CNS(=O)(=O)c1cccc(F)c1; C[N]S(=O)(=O)c1cccc(F)c1 + [H]; 101.1
acetyl: CNS(=O)(=O)c1cccc(C(C)=O)c1; C[N]S(=O)(=O)c1cccc(C(C)=O)c1 + [H]; 100.8
isopropyl: CNS(=O)(=O)c1cccc(C(C)C)c1; C[N]S(=O)(=O)c1cccc(C(C)C)c1 + [H]; 100.9
carbamoyl: CNS(=O)(=O)c1cccc(C(N)=O)c1; C[N]S(=O)(=O)c1cccc(C(N)=O)c1 + [H]; 101.1
phenyl: CNS(=O)(=O)c1cccc(-c2ccccc2)c1; C[N]S(=O)(=O)c1cccc(-c2ccccc2)c1 + [H]; 100.9
methylsulfonyl: CNS(=O)(=O)c1cccc(S(C)(=O)=O)c1; C[N]S(=O)(=O)c1cccc(S(C)(=O)=O)c1 + [H]; 101.9
dimethylamino: CNS(=O)(=O)c1cccc(N(C)C)c1; C[N]S(=O)(=O)c1cccc(N(C)C)c1 + [H]; 100.9
formyl: CNS(=O)(=O)c1cccc(C=O)c1; C[N]S(=O)(=O)c1cccc(C=O)c1 + [H]; 100.5
acetamido: CNS(=O)(=O)c1cccc(NC(C)=O)c1; C[N]S(=O)(=O)c1cccc(NC(C)=O)c1 + [H]; 100.8
H: CNS(=O)(=O)c1ccccc1; C[N]S(=O)(=O)c1ccccc1 + [H]; 100.8
methyl: CNS(=O)(=O)c1cccc(C)c1; C[N]S(=O)(=O)c1cccc(C)c1 + [H]; 100.8
hydroxy: CNS(=O)(=O)c1cccc(O)c1; C[N]S(=O)(=O)c1cccc(O)c1 + [H]; 100.9
benzyl: CNS(=O)(=O)c1cccc(Cc2ccccc2)c1; C[N]S(=O)(=O)c1cccc(Cc2ccccc2)c1 + [H]; 103.1
vinyl: C=Cc1cccc(S(=O)(=O)NC)c1; C=Cc1cccc(S(=O)(=O)[N]C)c1 + [H]; 101.0
amino: CNS(=O)(=O)c1cccc(N)c1; C[N]S(=O)(=O)c1cccc(N)c1 + [H]; 101.0
methoxycarbonyl: CNS(=O)(=O)c1cccc(C(=O)OC)c1; C[N]S(=O)(=O)c1cccc(C(=O)OC)c1 + [H]; 100.9
methylthio: CNS(=O)(=O)c1cccc(SC)c1; C[N]S(=O)(=O)c1cccc(SC)c1 + [H]; 103.0